## Reaction enthalpies from bond strengths (calculated, gas phase, 298.15 K, bond dissociation enthalpies in kcal/mol, ±0.6 kcal/mol)

C=CC(N)C(=O)OCC(N)=O + hydrogen peroxide (OO) → NC(=O)COC(=O)C(N)O + vinyl alcohol (C=CO): ΔH -61.1 kcal/mol
  broken: C-C in C=CC(N)C(=O)OCC(N)=O 79.8, O-O in hydrogen peroxide (OO) 50.1
  formed: C-O in NC(=O)COC(=O)C(N)O 81.3, C-O in vinyl alcohol (C=CO) 109.7